Heats of reaction (calculated, gas phase, 298.15 K, ±0.03 eV):

| reaction | reaction enthalpy (eV) | ΔG (eV) |
| --- | --- | --- |
| CSC(N)C(=O)OCC1CC1 + hydrogen peroxide, OO = CS(=O)C(N)C(=O)OCC1CC1 + water, O | -2.289 | -2.215 |
| CSC(N)C(=O)OCC=O + methanol, CO = COC(O)COC(=O)C(N)SC | -0.547 | -0.002 |
| CSC(N)C(=O)OCCN + methane, C = CC(=O)OCCN + CSCN | 0.159 | -0.016 |
| CSC(N)C(=O)OCCO + water, O = CSC(N)C(=O)O + ethylene glycol, OCCO | 0.124 | 0.046 |
| CSC(N)C(=O)OCCl + methane, C = CSC(C)N + O=COCCl | 0.430 | 0.307 |
| CSC(N)C(=O)OCNC(C)=O + chlorine, ClCl = CSC(N)(Cl)C(=O)OCNC(C)=O + hydrogen chloride, Cl | -1.388 | -1.320 |